Geometry, calculated (gas phase, Å, at the energy minimum)

32
C13H18O
H -0.5912 1.8831 1.3028
C 0.1684 1.4379 1.9455
C 0.7184 0.1395 1.3544
C -1.2527 1.5364 -3.1926
H -2.0220 -3.1139 1.2959
H 2.1505 1.2191 0.1827
C 0.5078 0.8241 -1.1215
C 0.0409 -0.1314 -2.0274
H -1.1778 -0.5368 -3.7448
C 0.0931 2.1473 -1.2882
H -0.9205 -0.9885 2.1785
C -1.4588 -3.0152 0.3680
H 1.3010 -0.6173 3.2999
H -1.1814 -3.9956 -0.0062
H 0.3801 -1.1554 -1.9352
H -1.0871 3.5328 -2.4216
H -1.9288 1.8115 -3.9896
H -2.1070 -2.5142 -0.3522
H 2.1671 -1.3669 1.9494
H -1.2500 -0.3438 0.5960
H 1.9757 -0.4680 -0.2838
C -0.4661 -0.8174 1.1959
H 0.4666 2.9092 -0.6163
O 0.8783 -2.5960 0.2874
H 2.5685 0.2773 2.4626
C 1.7525 -0.4337 2.3230
H 0.9712 2.1644 2.0829
C -0.7807 2.5020 -2.3104
C -0.8333 0.2182 -3.0516
H -0.2841 1.2498 2.9205
C -0.2203 -2.1823 0.5907
C 1.4217 0.4238 0.0055

Structure: CC(=O)CC(C)(C)Cc1ccccc1